Bond dissociation enthalpies (computed, gas phase, 298.15 K, some bonds left out, ±0.02 eV)

NC(=O)n1nccn1:

bond	radicals formed	bond dissociation enthalpy (eV)
C-H	NC(=O)n1n[c]cn1 + [H]	5.177
N-H	[NH]C(=O)n1nccn1 + [H]	5.029
C-N	[NH2] + O=[C]n1nccn1	4.574

NC(=O)n1nncc1F:

bond	radicals formed	bond dissociation enthalpy (eV)
C-F	NC(=O)n1[c]cnn1 + [F]	5.451
C-H	NC(=O)n1nn[c]c1F + [H]	5.267
C-N	[NH2] + O=[C]n1nncc1F	4.646
C-N	N[C]=O + FC1=CN=N[N]1	3.812

NC(C=O)c1ccoc1:

bond	radicals formed	bond dissociation enthalpy (eV)
C-H	NC(C=O)c1[c]coc1 + [H]	5.236
C-H	NC(C=O)c1[c]occ1 + [H]	5.201
C-H	NC(C=O)c1c[c]oc1 + [H]	5.196
N-H	[NH]C(C=O)c1ccoc1 + [H]	4.435
C-H	NC([C]=O)c1ccoc1 + [H]	3.871
C-C	N[CH]C=O + [c]1ccoc1	3.662
C-H	N[C](C=O)c1ccoc1 + [H]	2.994
C-C	N[CH]c1ccoc1 + [CH]=O	2.934
C-N	[NH2] + O=C[CH]c1ccoc1	2.897